Bonds broken and formed, calculated (isolated molecules, 298.15 K, bond dissociation enthalpies in kcal/mol, ±0.6 kcal/mol):

C#CC1CCN(C=O)C(=O)C1 + CCl → C + C#CC1CC(=O)N(C=O)CC1Cl: ΔH -5.0 kcal/mol
  broken: H-C in C#CC1CCN(C=O)C(=O)C1 101.0, C-Cl in CCl 83.6
  formed: H-C in C 104.7, C-Cl in C#CC1CC(=O)N(C=O)CC1Cl 84.9